Calculated forces (eV/Å, ±0.009) and positions (Å), a distorted molecule. Atoms in the order of the SMILES, hydrogens last

**CC[C@](N)(O)C[C@H]1CO1**

Energy above the relaxed shape: 0.281 eV

atom Fx Fy Fz x y z
C1 0.851 -0.829 0.794 2.685 -1.169 0.500
C2 -0.322 -0.047 1.045 1.598 -0.212 0.887
C3 -0.283 -0.197 -0.889 0.345 -0.283 0.054
N4 1.618 0.616 0.759 -0.267 -1.615 0.164
O5 2.824 -1.188 1.816 0.759 0.071 -1.278
C6 -1.310 0.335 0.515 -0.648 0.764 0.508
C7 0.780 -1.329 0.471 -2.026 0.666 -0.146
C8 0.991 0.677 -0.583 -2.634 1.751 -0.870
O9 -0.456 0.632 0.035 -1.985 0.650 -1.583
H10 -0.629 -0.017 -0.137 3.614 -0.995 1.082
H11 0.062 0.659 -0.169 2.414 -2.231 0.679
H12 0.095 -0.033 -0.914 2.963 -1.038 -0.518
H13 0.181 0.265 -0.257 1.949 0.811 0.885
H14 -0.055 -0.057 0.049 1.303 -0.406 1.920
H15 -1.417 -0.121 -1.089 -1.001 -1.666 -0.479
H16 0.011 0.060 0.102 0.408 -2.305 -0.148
H17 -2.695 0.699 -1.525 0.048 0.300 -1.798
H18 0.118 -0.089 0.256 -0.243 1.750 0.268
H19 0.256 0.239 -0.269 -0.822 0.654 1.591
H20 0.236 0.278 0.044 -2.691 -0.114 0.239
H21 -0.601 -0.686 -0.029 -2.071 2.706 -0.928
H22 -0.254 0.135 -0.026 -3.699 1.775 -1.000